**Bond strengths (computed, isolated molecules, 298.15 K, some bonds left out, ±3 kJ/mol)**

**O=C1CCC(C2CC2)CC1**

bond	radicals formed	bond dissociation enthalpy (kJ/mol)
C-C	O=C1CC[CH]CC1 + [CH]1CC1	413
C-H	O=C1[CH]CC(C2CC2)CC1 + hydrogen atom, [H]	382
C-H	O=C1C[CH]C(C2CC2)CC1 + hydrogen atom, [H]	414
C-H	O=C1CC[C](C2CC2)CC1 + hydrogen atom, [H]	404
C-H	O=C1CCC([C]2CC2)CC1 + hydrogen atom, [H]	445
C-H	O=C1CCC(C2[CH]C2)CC1 + hydrogen atom, [H]	456

**COC(=O)c1cc(NC(C)=O)nc(Cl)n1**

bond	radicals formed	bond dissociation enthalpy (kJ/mol)
C-O	methyl radical, [CH3] + CC(=O)Nc1cc(C([O])=O)nc(Cl)n1	371
C-O	methoxy radical, C[O] + CC(=O)Nc1cc([C]=O)nc(Cl)n1	422
C-C	CO[C]=O + CC(=O)Nc1c[c]nc(Cl)n1	415
C-N	COC(=O)c1c[c]nc(Cl)n1 + CC([NH])=O	472
C-N	COC(=O)c1cc([NH])nc(Cl)n1 + acetyl radical, C[C]=O	384
C-C	COC(=O)c1cc(N[C]=O)nc(Cl)n1 + methyl radical, [CH3]	376
C-Cl	COC(=O)c1cc(NC(C)=O)n[c]n1 + chlorine atom, [Cl]	391
C-H	[CH2]OC(=O)c1cc(NC(C)=O)nc(Cl)n1 + hydrogen atom, [H]	416
C-H	COC(=O)c1[c]c(NC(C)=O)nc(Cl)n1 + hydrogen atom, [H]	490
N-H	COC(=O)c1cc([N]C(C)=O)nc(Cl)n1 + hydrogen atom, [H]	459
C-H	[CH2]C(=O)Nc1cc(C(=O)OC)nc(Cl)n1 + hydrogen atom, [H]	410

**O=C(Cc1ccccc1)C(O)Cc1ccccc1**

bond	radicals formed	bond dissociation enthalpy (kJ/mol)
C-C	O=[C]C(O)Cc1ccccc1 + benzyl radical, [CH2]c1ccccc1	312
C-C	[CH2]C(=O)C(O)Cc1ccccc1 + phenyl radical, [c]1ccccc1	405
C-C	O=[C]Cc1ccccc1 + O[CH]Cc1ccccc1	345
C-O	O=C([CH]Cc1ccccc1)Cc1ccccc1 + hydroxyl radical, [OH]	371
C-C	O=C([CH]O)Cc1ccccc1 + benzyl radical, [CH2]c1ccccc1	252
C-C	[CH2]C(O)C(=O)Cc1ccccc1 + phenyl radical, [c]1ccccc1	435
C-H	O=C([CH]c1ccccc1)C(O)Cc1ccccc1 + hydrogen atom, [H]	356
C-H	O=C(Cc1[c]cccc1)C(O)Cc1ccccc1 + hydrogen atom, [H]	472
C-H	O=C(Cc1c[c]ccc1)C(O)Cc1ccccc1 + hydrogen atom, [H]	471
C-H	O=C(Cc1cc[c]cc1)C(O)Cc1ccccc1 + hydrogen atom, [H]	472
C-H	O=C(Cc1ccccc1)[C](O)Cc1ccccc1 + hydrogen atom, [H]	328
O-H	[O]C(Cc1ccccc1)C(=O)Cc1ccccc1 + hydrogen atom, [H]	439
C-H	O=C(Cc1ccccc1)C(O)[CH]c1ccccc1 + hydrogen atom, [H]	368
C-H	O=C(Cc1ccccc1)C(O)Cc1[c]cccc1 + hydrogen atom, [H]	468
C-H	O=C(Cc1ccccc1)C(O)Cc1c[c]ccc1 + hydrogen atom, [H]	472
C-H	O=C(Cc1ccccc1)C(O)Cc1cc[c]cc1 + hydrogen atom, [H]	472

**CNC(C1Cc2[nH]ncc2SC(C#N)C1)S(C)(=O)=O**

bond	radicals formed	bond dissociation enthalpy (kJ/mol)
C-N	methyl radical, [CH3] + CS(=O)(=O)C([NH])C1Cc2[nH]ncc2SC(C#N)C1	346
C-N	C[NH] + CS(=O)(=O)[CH]C1Cc2[nH]ncc2SC(C#N)C1	352
C-C	CN[CH]S(C)(=O)=O + N#CC1C[CH]Cc2[nH]ncc2S1	323
C-C	CNC(C1C[CH]Sc2cn[nH]c2C1)S(C)(=O)=O + [C]#N	464
C-S	CN[CH]C1Cc2[nH]ncc2SC(C#N)C1 + C[S](=O)=O	280
C-H	[CH2]NC(C1Cc2[nH]ncc2SC(C#N)C1)S(C)(=O)=O + hydrogen atom, [H]	401
N-H	C[N]C(C1Cc2[nH]ncc2SC(C#N)C1)S(C)(=O)=O + hydrogen atom, [H]	410
C-H	CN[C](C1Cc2[nH]ncc2SC(C#N)C1)S(C)(=O)=O + hydrogen atom, [H]	380
C-H	CNC([C]1Cc2[nH]ncc2SC(C#N)C1)S(C)(=O)=O + hydrogen atom, [H]	394
C-H	CNC(C1[CH]c2[nH]ncc2SC(C#N)C1)S(C)(=O)=O + hydrogen atom, [H]	379
N-H	CNC(C1CC2=C(C=N[N]2)SC(C#N)C1)S(C)(=O)=O + hydrogen atom, [H]	432
C-H	CNC(C1Cc2[nH]n[c]c2SC(C#N)C1)S(C)(=O)=O + hydrogen atom, [H]	500
C-H	CNC(C1C[C](C#N)Sc2cn[nH]c2C1)S(C)(=O)=O + hydrogen atom, [H]	356
C-H	CNC(C1[CH]C(C#N)Sc2cn[nH]c2C1)S(C)(=O)=O + hydrogen atom, [H]	411
C-H	[CH2]S(=O)(=O)C(NC)C1Cc2[nH]ncc2SC(C#N)C1 + hydrogen atom, [H]	431